Computed positions (Å) and forces (eV/Å, ±0.009), distorted molecules. Atoms in the order of the SMILES, hydrogens last

O=C(CF)O/N=C/CCO

Energy above the relaxed shape: 0.257 eV

atom x y z Fx Fy Fz
O1 -0.430 -2.215 1.229 -0.005 -0.009 0.026
C2 -0.289 -2.257 0.050 0.016 0.011 -0.030
C3 -0.312 -3.497 -0.819 -0.033 -0.001 0.006
F4 -0.536 -4.600 -0.048 0.013 0.006 -0.003
O5 -0.065 -1.195 -0.778 0.005 0.004 -0.006
N6 -0.081 0.036 -0.074 -0.023 -0.034 0.015
C7 0.317 0.972 -0.838 -0.107 0.054 0.317
C8 0.368 2.366 -0.307 -0.065 0.772 0.450
C9 -0.141 2.589 1.142 -0.567 -6.051 -1.559
O10 0.645 1.800 2.053 0.034 0.937 0.119
H11 -1.105 -3.405 -1.560 0.000 0.000 0.002
H12 0.644 -3.598 -1.330 0.012 -0.006 -0.002
H13 0.629 0.764 -1.858 -0.003 0.045 0.009
H14 1.403 2.713 -0.363 0.009 -0.017 -0.084
H15 -0.214 3.009 -0.974 0.051 -0.005 -0.117
H16 -1.189 2.187 1.168 0.647 0.729 0.089
H17 -0.100 3.554 1.409 0.266 3.375 1.030
H18 0.462 0.864 1.923 -0.250 0.189 -0.259

Bond to hydrogen, length, relaxed length, force on H away from its neighbour:
C3–H11 1.089 1.089 -0.001
C3–H12 1.089 1.089 0.012
C7–H13 1.087 1.087 -0.018
C8–H14 1.093 1.093 0.007
C8–H15 1.094 1.094 0.041
C9–H16 1.123 1.092 -0.863
C9–H17 1.002 1.089 3.535
O10–H18 0.963 0.963 -0.101

N#Cc1ccc(C2=CCC2)cc1

Energy above the relaxed shape: 6.308 eV

atom x y z Fx Fy Fz
N1 4.025 0.367 3.598 1.068 0.100 0.879
C2 3.161 0.239 2.855 1.371 0.343 1.391
C3 2.130 0.111 1.982 -1.201 -1.609 -3.220
C4 2.205 -0.882 0.951 -6.874 2.921 -0.946
C5 1.026 -0.978 0.018 8.987 -2.769 1.168
C6 0.219 0.076 -0.100 -0.059 -8.144 -8.078
C7 -0.922 -0.118 -0.780 -7.909 -3.997 -10.618
C8 -1.372 -1.067 -2.000 5.415 1.809 4.533
C9 -2.572 -0.290 -2.369 -0.585 0.225 -0.846
C10 -2.239 0.631 -1.198 3.797 2.918 -0.820
C11 0.115 0.722 0.885 -2.801 15.471 14.950
C12 1.056 0.945 1.952 -0.893 0.525 -0.778
H13 2.955 -1.520 0.945 3.194 -3.079 -0.216
H14 1.226 -1.718 -0.740 -0.699 -0.226 -0.214
H15 -0.544 -1.712 -2.401 -1.690 0.120 -0.341
H16 -3.556 -0.852 -2.199 1.223 0.896 -0.733
H17 -2.474 0.226 -3.418 -0.514 -1.059 1.947
H18 -2.927 0.672 -0.461 -2.486 0.289 2.418
H19 -1.893 1.719 -1.433 -1.070 -1.617 -0.057
H20 -0.805 1.593 0.942 2.380 -2.513 -0.142
H21 1.056 1.813 2.624 -0.652 -0.604 -0.276

Bond to hydrogen, length, relaxed length, force on H away from its neighbour:
C4–H13 0.985 1.079 4.429
C5–H14 1.078 1.081 0.176
C8–H15 1.124 1.081 -1.193
C9–H16 1.146 1.089 -1.598
C9–H17 1.173 1.090 -2.250
C10–H18 1.009 1.090 3.473
C10–H19 1.166 1.091 -1.815
C11–H20 1.268 1.081 -3.459
C12–H21 1.098 1.081 -0.647

FC(F)(F)N1C=CNC=C1

Energy above the relaxed shape: 1.080 eV

atom x y z Fx Fy Fz
F1 0.752 -2.175 1.292 0.237 -0.187 0.289
C2 1.286 -0.966 1.380 -0.867 2.727 0.723
F3 2.555 -0.984 1.072 1.155 -1.118 0.069
F4 1.178 -0.505 2.665 -0.044 -1.108 -0.707
N5 0.715 0.028 0.547 -1.737 0.211 -0.313
C6 -0.704 0.413 0.863 0.451 -0.962 0.178
C7 -1.547 0.925 -0.073 -0.285 -0.845 3.675
N8 -1.111 1.165 -1.324 -0.909 0.485 -3.356
C9 -0.048 0.358 -1.780 3.163 -1.664 4.819
C10 0.913 -0.230 -0.837 -7.177 4.526 -1.997
H11 -0.980 0.117 1.890 -0.060 0.547 -0.875
H12 -2.602 1.172 0.222 1.346 -0.224 -0.480
H13 -1.898 1.280 -2.005 1.399 -0.180 0.837
H14 0.140 0.317 -2.796 0.186 -0.146 -1.718
H15 1.694 -0.743 -1.166 3.139 -2.060 -1.143

Bond to hydrogen, length, relaxed length, force on H away from its neighbour:
C6–H11 1.104 1.076 -0.946
C7–H12 1.123 1.077 -1.440
N8–H13 1.047 1.005 -1.616
C9–H14 1.034 1.078 1.728
C10–H15 0.991 1.076 3.921